Computed electron affinities of radicals (gas phase, 298.15 K, machine-learned potential, ±2 kJ/mol)

radical,anion,electron affinity (kJ/mol)
[O]CC1CCCCC1F,[O-]CC1CCCCC1F,205
[O]C1CCCCC1F,[O-]C1CCCCC1F,220
OC1CCCCC1[S],OC1CCCCC1[S-],241
OCC1CCCCC1[S],OCC1CCCCC1[S-],249